Computed tautomeric equilibria (isolated molecules, 298.15 K, machine-learned potential, ±2 kJ/mol)

tautomer A,tautomer B,ΔH (A to B) (kJ/mol),ΔG (A to B) (kJ/mol)
O=C(Nc1ccccn1)c1nccs1,O=C(N=c1cccc[nH]1)c1nccs1,75.3,75.3
O=C(Nc1ccccn1)c1nccs1,OC(=Nc1ccccn1)c1nccs1,41.8,43.2
CCc1coc(C(C)=O)n1,C=C(O)c1nc(CC)co1,30.3,34.1
C[Si](C)(C)NC(=O)NCO,C[Si](C)(C)NC(O)=NCO,66.0,66.8
C[Si](C)(C)NC(=O)NCO,C[Si](C)(C)N=C(O)NCO,75.1,74.7
O=[N+]([O-])C(=S)Cc1ccc([N+](=O)[O-])cc1,O=[N+]([O-])C(S)=Cc1ccc([N+](=O)[O-])cc1,-11.3,-10.5